**Molecules in contact, computed (gas phase, best geometry found, against the relaxed molecules far apart, machine-learned potential, ±0.4 kJ/mol)**

pair: energy gained on contact (kJ/mol)
- Clc1cnco1 with c1cc[nH]c1: 25.8
- OC/C(O)=N/O with c1ccncc1: 40.2